Reaction thermochemistry, computed (isolated molecules, 298.15 K, from a machine-learned potential, ±0.8 kcal/mol):

| reaction | type | reaction enthalpy (kcal/mol) |
| --- | --- | --- |
| Clc1ccc(Br)cn1 + nitric acid (O[N+](=O)[O-]) ⇌ O=[N+]([O-])c1cc(Br)cnc1Cl + water (O) | nitration of the aromatic ring with nitric acid | -20.3 |
| Clc1ccc(Br)cn1 + chlorine (ClCl) ⇌ Clc1cc(Br)cnc1Cl + hydrogen chloride (Cl) | chlorination of the aromatic ring | -26.1 |
| Clc1ccc(Br)cn1 + chlorine (ClCl) ⇌ Clc1cc(Cl)c(Br)cn1 + hydrogen chloride (Cl) | chlorination of the aromatic ring | -26.9 |
| Clc1ccc(Br)cn1 + nitric acid (O[N+](=O)[O-]) ⇌ O=[N+]([O-])c1nc(Cl)ccc1Br + water (O) | nitration of the aromatic ring with nitric acid | -21.9 |
| Clc1ccc(C2CC2)cn1 + chlorine (ClCl) ⇌ Clc1cc(Cl)c(C2CC2)cn1 + hydrogen chloride (Cl) | chlorination of the aromatic ring | -28.4 |
| Clc1ccc(C2CC2)cn1 + chlorine (ClCl) ⇌ Clc1cc(C2CC2)cnc1Cl + hydrogen chloride (Cl) | chlorination of the aromatic ring | -26.8 |
| Clc1ccc(C2CC2)cn1 + nitric acid (O[N+](=O)[O-]) ⇌ O=[N+]([O-])c1nc(Cl)ccc1C1CC1 + water (O) | nitration of the aromatic ring with nitric acid | -25.7 |
| Clc1ccc(C2CC2)cn1 + nitric acid (O[N+](=O)[O-]) ⇌ O=[N+]([O-])c1cc(Cl)ncc1C1CC1 + water (O) | nitration of the aromatic ring with nitric acid | -24.5 |
| Clc1ccc(Cc2ccccc2)cn1 + chlorine (ClCl) ⇌ Clc1cc(Cl)c(Cc2ccccc2)cn1 + hydrogen chloride (Cl) | chlorination of the aromatic ring | -29.2 |
| Clc1ccc(Cc2ccccc2)cn1 + chlorine (ClCl) ⇌ Clc1cc(Cc2ccccc2)cnc1Cl + hydrogen chloride (Cl) | chlorination of the aromatic ring | -26.7 |
| Clc1ccc(Cc2ccccc2)cn1 + chlorine (ClCl) ⇌ Clc1ccc(C(Cl)c2ccccc2)cn1 + hydrogen chloride (Cl) | chlorination of a saturated carbon | -27.0 |
| Clc1ccc(Cc2ccccc2)cn1 + nitric acid (O[N+](=O)[O-]) ⇌ O=[N+]([O-])c1cc(Cl)ncc1Cc1ccccc1 + water (O) | nitration of the aromatic ring with nitric acid | -25.4 |
| FC(F)(F)c1ccc(Br)nc1 + hydrogen chloride (Cl) ⇌ FC(F)(F)c1ccc(Cl)nc1 + hydrogen bromide (Br) | exchange of bromine for chlorine | 0.5 |
| FC(F)(F)c1ccc(Br)nc1 + methane (C) ⇌ Cc1ccc(Br)nc1 + fluoroform (FC(F)F) | exchange of groups with methane | 3.0 |
| FC(F)(F)c1ccc(Br)nc1 + chlorine (ClCl) ⇌ FC(F)(F)c1cnc(Br)c(Cl)c1 + hydrogen chloride (Cl) | chlorination of the aromatic ring | -25.7 |
| FC(F)(F)c1ccc(Br)nc1 + nitric acid (O[N+](=O)[O-]) ⇌ O=[N+]([O-])c1cc(C(F)(F)F)cnc1Br + water (O) | nitration of the aromatic ring with nitric acid | -19.7 |
| FC(F)(F)c1ccc(C2CC2)cn1 + chlorine (ClCl) ⇌ FC(F)(F)c1ccc(C2CC2)c(Cl)n1 + hydrogen chloride (Cl) | chlorination of the aromatic ring | -29.5 |
| FC(F)(F)c1ccc(C2CC2)cn1 + nitric acid (O[N+](=O)[O-]) ⇌ O=[N+]([O-])c1nc(C(F)(F)F)ccc1C1CC1 + water (O) | nitration of the aromatic ring with nitric acid | -25.1 |
| FC(F)(F)c1ccc(C2CC2)cn1 + chlorine (ClCl) ⇌ FC(F)(F)c1ccc(C2CC2Cl)cn1 + hydrogen chloride (Cl) | chlorination of a saturated carbon | -26.4 |
| FC(F)(F)c1ccc(C2CC2)cn1 + chlorine (ClCl) ⇌ FC(F)(F)c1ncc(C2CC2)cc1Cl + hydrogen chloride (Cl) | chlorination of the aromatic ring | -24.9 |
| FC(F)(F)c1ccc(Cc2ccccc2)nc1 + methane (C) ⇌ Cc1ccc(Cc2ccccc2)nc1 + fluoroform (FC(F)F) | exchange of groups with methane | 4.3 |
| FC(F)(F)c1ccc(Cc2ccccc2)nc1 + nitric acid (O[N+](=O)[O-]) ⇌ O=[N+]([O-])c1cccc(Cc2ccc(C(F)(F)F)cn2)c1 + water (O) | nitration of the aromatic ring with nitric acid | -30.7 |
| FC(F)(F)c1ccc(Cc2ccccc2)nc1 + chlorine (ClCl) ⇌ FC(F)(F)c1cnc(Cc2ccccc2)cc1Cl + hydrogen chloride (Cl) | chlorination of the aromatic ring | -26.5 |
| FC(F)(F)c1ccc(Cc2ccccc2)nc1 + chlorine (ClCl) ⇌ FC(F)(F)c1ccc(C(Cl)c2ccccc2)nc1 + hydrogen chloride (Cl) | chlorination of a saturated carbon | -27.2 |